## Calculated bond dissociation enthalpy by substituent (isolated molecules, 298.15 K, ±3 kJ/mol)

substituent,molecule,product,bond dissociation enthalpy (kJ/mol)
dimethylamino,CN(C)c1ccc2ccc(C(N)=O)nc2c1,CN(C)c1ccc2[c]cc(C(N)=O)nc2c1 + [H],470.1
ethyl,CCc1ccc2ccc(C(N)=O)nc2c1,CCc1ccc2[c]cc(C(N)=O)nc2c1 + [H],470.9
methyl,Cc1ccc2ccc(C(N)=O)nc2c1,Cc1ccc2[c]cc(C(N)=O)nc2c1 + [H],470.9
aminomethyl,NCc1ccc2ccc(C(N)=O)nc2c1,NCc1ccc2[c]cc(C(N)=O)nc2c1 + [H],471.0
acetoxy,CC(=O)Oc1ccc2ccc(C(N)=O)nc2c1,CC(=O)Oc1ccc2[c]cc(C(N)=O)nc2c1 + [H],471.7
fluoro,NC(=O)c1ccc2ccc(F)cc2n1,NC(=O)c1c[c]c2ccc(F)cc2n1 + [H],471.7
chloro,NC(=O)c1ccc2ccc(Cl)cc2n1,NC(=O)c1c[c]c2ccc(Cl)cc2n1 + [H],472.0
bromo,NC(=O)c1ccc2ccc(Br)cc2n1,NC(=O)c1c[c]c2ccc(Br)cc2n1 + [H],472.1
acetyl,CC(=O)c1ccc2ccc(C(N)=O)nc2c1,CC(=O)c1ccc2[c]cc(C(N)=O)nc2c1 + [H],472.2
carbamoyl,NC(=O)c1ccc2ccc(C(N)=O)nc2c1,NC(=O)c1ccc2[c]cc(C(N)=O)nc2c1 + [H],472.3
carboxy,NC(=O)c1ccc2ccc(C(=O)O)cc2n1,NC(=O)c1c[c]c2ccc(C(=O)O)cc2n1 + [H],472.3
nitro,NC(=O)c1ccc2ccc([N+](=O)[O-])cc2n1,NC(=O)c1c[c]c2ccc([N+](=O)[O-])cc2n1 + [H],473.1